## Calculated heats of reaction (gas phase, 298.15 K, from a machine-learned potential, ±3 kJ/mol)

reaction                                                                        type                                reaction enthalpy (kJ/mol)  ΔG (kJ/mol)
CC(=O)NC(C)CF + chlorine, ClCl ⇌ CC(=O)NC(C)C(F)Cl + hydrogen chloride, Cl      chlorination of a saturated carbon  -131.1                      -127.8
CC(=O)NC(C)CF + methane, C ⇌ ethane, CC + CC(=O)NCCF                            exchange of groups with methane     21.6                        17.1
CC(=O)NC(C)CF + methane, C ⇌ ethane, CC + CC(CF)NC=O                            exchange of groups with methane     37.4                        36.6
CC(=O)NC(C)CF + water, O ⇌ acetic acid, CC(=O)O + CC(N)CF                       hydrolysis of the C(=O)-N bond      20.6                        16.6
CC(=O)NCC(C)C#N + water, O ⇌ acetic acid, CC(=O)O + CC(C#N)CN                   hydrolysis of the C(=O)-N bond      26.6                        21.9
CC(=O)NCC(C)C#N + water, O ⇌ CC(=O)NCC(C)C(N)=O                                 addition of water to the C≡N bond   -77.0                       -30.9
CC(=O)NCC(C)C#N + chlorine, ClCl ⇌ CC(=O)NCC(C)(Cl)C#N + hydrogen chloride, Cl  chlorination of a saturated carbon  -109.2                      -105.3
CC(=O)NCC(C)C#N + methane, C ⇌ hydrogen cyanide, C#N + CC(=O)NCC(C)C            exchange of groups with methane     43.3                        41.2